## Conformers (computed, gas phase, atoms numbered as in the SMILES, hydrogens last, machine-learned potential, ±0.4 kJ/mol)

### CO[C@@]1(Cl)CCC[C@@H]1C(N)=O

conformer: shape, energy above the lowest (kJ/mol)
1: C1-O2-C3-Cl4 -69°; C7-C8-C9-N10 -175°; C8-C9-N10-H22 171°; hydrogen bond N10-H···O2 2.12 Å, 0.0
2: C1-O2-C3-Cl4 -70°; C7-C8-C9-N10 144°; C8-C9-N10-H22 21°, 7.6
3: C1-O2-C3-Cl4 71°; C7-C8-C9-N10 -62°; C8-C9-N10-H22 -176°, 11.2

### CO[C@@]1(Cl)CCC[C@H]1C(N)=O

1: C1-O2-C3-Cl4 -70°; C7-C8-C9-N10 -151°; C8-C9-N10-H22 -168°, 0.0
2: C1-O2-C3-Cl4 -68°; C7-C8-C9-N10 92°; C8-C9-N10-H22 6°; hydrogen bond N10-H···O2 1.99 Å, 7.9
3: C1-O2-C3-Cl4 61°; C7-C8-C9-N10 -130°; C8-C9-N10-H22 173°, 10.1

### CC(=O)N[C@@H]1CCC=C1CC(=O)O

1: C1-C2-N4-C5 178°; C2-N4-C5-C6 -158°; C8-C9-C10-C11 114°; C9-C10-C11-O12 -99°; C10-C11-O13-H26 3°; hydrogen bond O13-H···O3 1.73 Å, 0.0
2: C1-C2-N4-C5 176°; C2-N4-C5-C6 -87°; C8-C9-C10-C11 -105°; C9-C10-C11-O12 -12°; C10-C11-O13-H26 179°; hydrogen bond N4-H···O12 2.08 Å, 3.5
3: C1-C2-N4-C5 -173°; C2-N4-C5-C6 72°; C8-C9-C10-C11 -38°; C9-C10-C11-O12 120°; C10-C11-O13-H26 2°; hydrogen bond O13-H···O3 1.80 Å, 10.6
4: C1-C2-N4-C5 180°; C2-N4-C5-C6 -160°; C8-C9-C10-C11 123°; C9-C10-C11-O12 -10°; C10-C11-O13-H26 -179°, 10.6
5: C1-C2-N4-C5 171°; C2-N4-C5-C6 -83°; C8-C9-C10-C11 116°; C9-C10-C11-O12 -3°; C10-C11-O13-H26 180°, 14.8

### CC[C@@](c1nnns1)(c1nnoc1C(F)(F)F)[C@@](C)(O)NNC

1: C1-C2-C3-C4 -53°; C2-C3-C4-N5 94°; C2-C3-C9-N10 26°; O12-C13-C14-F15 -67°; C2-C3-C18-C19 -58°, 0.0
2: C1-C2-C3-C4 -52°; C2-C3-C4-N5 94°; C2-C3-C9-N10 22°; O12-C13-C14-F15 -178°; C2-C3-C18-C19 -59°, 1.4
3: C1-C2-C3-C4 -52°; C2-C3-C4-N5 -88°; C2-C3-C9-N10 14°; O12-C13-C14-F15 79°; C2-C3-C18-C19 -64°; hydrogen bond O20-H···N5 2.03 Å, 5.7
4: C1-C2-C3-C4 60°; C2-C3-C4-N5 72°; C2-C3-C9-N10 28°; O12-C13-C14-F15 69°; C2-C3-C18-C19 -47°, 7.3
5: C1-C2-C3-C4 -45°; C2-C3-C4-N5 96°; C2-C3-C9-N10 -167°; O12-C13-C14-F15 0°; C2-C3-C18-C19 -65°; hydrogen bond N21-H···N10 2.27 Å, 12.8

### CC[C@@](c1nnns1)(c1nnoc1C(F)(F)F)[C@](C)(O)NNC

1: C1-C2-C3-C4 -70°; C2-C3-C4-N5 159°; C2-C3-C9-N10 80°; O12-C13-C14-F15 82°; C2-C3-C18-C19 53°; hydrogen bond O20-H···N10 1.87 Å, 0.0
2: C1-C2-C3-C4 -177°; C2-C3-C4-N5 140°; C2-C3-C9-N10 101°; O12-C13-C14-F15 76°; C2-C3-C18-C19 43°; hydrogen bond O20-H···N10 1.84 Å, 0.9
3: C1-C2-C3-C4 60°; C2-C3-C4-N5 24°; C2-C3-C9-N10 -152°; O12-C13-C14-F15 108°; C2-C3-C18-C19 -58°, 8.8
4: C1-C2-C3-C4 -149°; C2-C3-C4-N5 -12°; C2-C3-C9-N10 118°; O12-C13-C14-F15 57°; C2-C3-C18-C19 -54°; hydrogen bond O20-H···N10 2.11 Å, 9.0
5: C1-C2-C3-C4 -59°; C2-C3-C4-N5 90°; C2-C3-C9-N10 35°; O12-C13-C14-F15 159°; C2-C3-C18-C19 -179°, 9.5

### N[C@@H](O)[C@@H](O)CF

1: H8-N1-C2-O3 -65°; N1-C2-O3-H11 77°; N1-C2-C4-O5 -67°; C2-C4-O5-H13 178°; C2-C4-C6-F7 178°; hydrogen bond O3-H···O5 2.24 Å, 0.0
2: H8-N1-C2-O3 -56°; N1-C2-O3-H11 62°; N1-C2-C4-O5 -174°; C2-C4-O5-H13 32°; C2-C4-C6-F7 -48°; hydrogen bond O5-H···O3 2.10 Å, 3.6
3: H8-N1-C2-O3 70°; N1-C2-O3-H11 170°; N1-C2-C4-O5 -178°; C2-C4-O5-H13 171°; C2-C4-C6-F7 -174°; hydrogen bond O3-H···O5 2.19 Å, 5.0
4: H8-N1-C2-O3 50°; N1-C2-O3-H11 66°; N1-C2-C4-O5 -50°; C2-C4-O5-H13 42°; C2-C4-C6-F7 -56°; hydrogen bond O5-H···N1 2.14 Å, 5.0
5: H8-N1-C2-O3 78°; N1-C2-O3-H11 -80°; N1-C2-C4-O5 52°; C2-C4-O5-H13 -36°; C2-C4-C6-F7 -52°; hydrogen bond O5-H···N1 2.16 Å, 5.9

15
N[C@@H](O)[C@@H](O)CF conformer 1, 0.0 kJ/mol
N -1.6139 -0.5663 0.0505
C -0.2813 -0.9799 -0.3042
O -0.1298 -1.4303 -1.6384
C 0.6880 0.1630 -0.0441
O 0.3529 1.1777 -0.9829
C 0.6028 0.6918 1.3632
F 1.5687 1.6896 1.5010
H -1.8704 0.2549 -0.4835
H -2.2718 -1.2994 -0.1744
H -0.0093 -1.8327 0.3160
H -0.1159 -0.6464 -2.1967
H 1.7027 -0.1978 -0.2313
H 0.9321 1.9272 -0.8273
H -0.3692 1.1353 1.5573
H 0.8147 -0.0867 2.0948

15
N[C@@H](O)[C@@H](O)CF conformer 2, 3.6 kJ/mol
N -0.9437 0.5650 1.3891
C 0.3520 0.1505 0.9359
O 0.6550 -1.2314 1.1271
C 0.5572 0.5268 -0.5356
O 1.7739 -0.0127 -0.9999
C -0.6006 0.1222 -1.4197
F -0.9662 -1.2098 -1.1679
H -1.6753 0.0176 0.9546
H -1.0215 0.4361 2.3879
H 1.1045 0.6696 1.5255
H 0.0167 -1.7356 0.6120
H 0.6316 1.6142 -0.5996
H 1.9056 -0.8344 -0.5142
H -0.3099 0.1860 -2.4649
H -1.4793 0.7358 -1.2302

15
N[C@@H](O)[C@@H](O)CF conformer 3, 5.0 kJ/mol
N -1.7416 -0.6565 -0.4375
C -0.3290 -0.8475 -0.5645
O 0.1454 -0.3077 -1.7895
C 0.4128 -0.2119 0.6046
O 1.7918 -0.4164 0.3381
C 0.1270 1.2633 0.7495
F 0.9560 1.7580 1.7564
H -2.2272 -1.2503 -1.0948
H -1.9848 0.2969 -0.6746
H -0.1280 -1.9211 -0.5329
H 1.1076 -0.3216 -1.7415
H 0.1179 -0.7261 1.5226
H 2.2919 0.0966 0.9776
H -0.9025 1.4422 1.0521
H 0.3628 1.8021 -0.1656

15
N[C@@H](O)[C@@H](O)CF conformer 4, 5.0 kJ/mol
N 0.3616 1.4955 -0.5179
C 0.1283 0.6835 0.6673
O -0.7835 1.3561 1.4941
C -0.4453 -0.6663 0.2282
O -1.5311 -0.4465 -0.6456
C 0.5804 -1.6098 -0.3556
F 1.2475 -1.0289 -1.4327
H 0.5879 2.4375 -0.2305
H 1.1255 1.1271 -1.0692
H 1.0184 0.5291 1.2831
H -1.6192 1.3813 1.0154
H -0.8422 -1.1554 1.1203
H -1.2495 0.2754 -1.2241
H 0.0898 -2.5081 -0.7237
H 1.3315 -1.8706 0.3909